**Proton affinities of COC1CCC1C(N)=O (calculated, isolated molecules, 298.15 K, from a machine-learned potential, ±0.02 eV)**

ion formed: atom, proton affinity (eV)
COC1CCC1C(N)=[OH+]: O, 9.567